Electron affinities of radicals (computed, isolated molecules, 298.15 K, ±3 kJ/mol)

| radical | anion | electron affinity (kJ/mol) |
| --- | --- | --- |
| C=CC=C(C(=O)[CH]C(=O)O)c1ccco1 | C=CC=C(C(=O)[CH-]C(=O)O)c1ccco1 | 332.8 |
| C=CC=C(C(=O)CC([O])=O)c1ccco1 | C=CC=C(C(=O)CC(=O)[O-])c1ccco1 | 373.7 |